Calculated bond lengths and angles of CSCSc1cn(C=O)c(F)c1S(C)(=O)=O (gas phase, atoms numbered as in the SMILES, hydrogens last):

bond,length (Å)
C1-S2,1.802
S2-C3,1.790
C3-S4,1.826
S4-C5,1.752
C5:C6,1.362
C6:N7,1.390
N7-C8,1.403
C8=O9,1.198
N7:C10,1.374
C10-F11,1.311
C10:C12,1.361
C12-S13,1.744
S13-C14,1.762
S13=O15,1.434
S13=O16,1.430
C12:C5,1.455

angle,value (degrees)
C1-S2-C3,99.3
S2-C3-S4,109.8
C3-S4-C5,100.7
S4-C5-C6,124.7
S4-C5-C12,127.7
C6-C5-C12,107.5
C5-C6-N7,108.5
C6-N7-C8,125.8
C6-N7-C10,108.1
C8-N7-C10,126.1
N7-C8-O9,122.2
N7-C10-F11,118.5
N7-C10-C12,110.0
F11-C10-C12,131.5